Proton affinities, calculated (gas phase, 298.15 K, machine-learned potential, ±0.4 kcal/mol)

**C#CCC#CCO**

| ion formed | atom | proton affinity (kcal/mol) |
| --- | --- | --- |
| C#CCC#CC[OH2+] | O | 184.5 |

**O=C(O)COC(=O)CO**

| ion formed | atom | proton affinity (kcal/mol) |
| --- | --- | --- |
| O=C(O)COC(=[OH+])CO | O | 197.9 |
| O=C(CO)OCC(O)=[OH+] | O | 193.9 |
| O=C(O)C[OH+]C(=O)CO | O | 181.5 |

**COCC(C)(O)OC**

| ion formed | atom | proton affinity (kcal/mol) |
| --- | --- | --- |
| COC(C)(O)C[OH+]C | O | 203.3 |
| COCC(C)(O)[OH+]C | O | 202.9 |

**COOC(C)C**

| ion formed | atom | proton affinity (kcal/mol) |
| --- | --- | --- |
| CO[OH+]C(C)C | O | 188.9 |
| C[OH+]OC(C)C | O | 184.9 |

**Nc1cnc[nH]1**

| ion formed | atom | proton affinity (kcal/mol) |
| --- | --- | --- |
| Nc1c[nH+]c[nH]1 | N | 230.2 |
| [NH3+]c1cnc[nH]1 | N | 199.4 |